# Calculated geometry and vibrations (gas phase, Å, at the energy minimum)

## O=C(O)[C@H]1CCC[C@H](Cl)C1, C7H11ClO2

Frequencies (harmonic, cm-1): 36, 89, 138, 175, 234, 282, 322, 366, 402, 475, 491, 579, 599, 650, 707, 742, 803, 866, 878, 919, 936, 946, 1032, 1061, 1077, 1117, 1120, 1160, 1174, 1214, 1255, 1287, 1300, 1305, 1338, 1350, 1374, 1383, 1391, 1399, 1431, 1478, 1485, 1496, 1506, 1810, 3021, 3024, 3046, 3048, 3062, 3094, 3099, 3103, 3109, 3112, 3770
Zero-point energy: 111.0 kcal/mol
Entropy at 298.15 K (vibrations below 60 cm^-1 counted as 60): 403.6 J/(mol K)
Rotational constants (GHz): 1.914, 0.714, 0.641

21
O=C(O)[C@H]1CCC[C@H](Cl)C1
O -1.16 -0.20 -2.84
C -1.39 0.40 -1.82
O -2.56 1.06 -1.62
C -0.49 0.49 -0.62
C -1.08 -0.31 0.54
C -0.16 -0.25 1.76
C 1.24 -0.74 1.41
C 1.84 0.01 0.23
Cl 2.20 1.72 0.72
C 0.91 0.01 -0.97
H -3.08 0.92 -2.42
H -0.45 1.55 -0.33
H -1.20 -1.35 0.23
H -2.07 0.07 0.79
H -0.57 -0.86 2.57
H -0.10 0.77 2.12
H 1.91 -0.66 2.27
H 1.20 -1.80 1.12
H 2.81 -0.40 -0.04
H 0.85 -1.02 -1.34
H 1.34 0.60 -1.78

## O=C(O)[C@H]1CCC[C@@H](Cl)C1, C7H11ClO2

Frequencies (harmonic, cm-1): 32, 110, 134, 148, 254, 282, 313, 344, 374, 437, 482, 502, 600, 646, 749, 773, 816, 870, 884, 915, 945, 958, 1023, 1059, 1090, 1123, 1142, 1149, 1185, 1224, 1254, 1283, 1298, 1302, 1327, 1351, 1374, 1377, 1382, 1392, 1428, 1491, 1493, 1499, 1512, 1814, 3025, 3032, 3042, 3045, 3051, 3074, 3090, 3101, 3105, 3118, 3772
Zero-point energy: 110.9 kcal/mol
Entropy at 298.15 K (vibrations below 60 cm^-1 counted as 60): 405.9 J/(mol K)
Rotational constants (GHz): 1.845, 0.678, 0.534

21
O=C(O)[C@H]1CCC[C@@H](Cl)C1
O 2.77 0.10 -1.35
C 1.77 0.76 -1.33
O 1.72 2.03 -1.78
C 0.43 0.31 -0.79
C 0.40 -1.19 -0.56
C -0.95 -1.61 0.02
C -1.25 -0.87 1.32
C -1.21 0.63 1.07
Cl -1.53 1.51 2.60
C 0.13 1.08 0.51
H 2.62 2.24 -2.08
H -0.32 0.60 -1.53
H 0.60 -1.71 -1.50
H 1.20 -1.46 0.12
H -0.95 -2.69 0.21
H -1.74 -1.41 -0.71
H -2.22 -1.15 1.72
H -0.50 -1.12 2.07
H -2.01 0.92 0.40
H 0.13 2.15 0.33
H 0.91 0.86 1.25

## NC/C=N/C(=O)Cc1ccncc1, C9H11N3O

Frequencies (harmonic, cm-1): 13, 23, 29, 70, 105, 139, 152, 222, 265, 276, 311, 383, 408, 492, 542, 600, 657, 678, 704, 759, 810, 822, 872, 888, 890, 903, 959, 971, 982, 1005, 1006, 1008, 1092, 1103, 1140, 1169, 1193, 1230, 1243, 1251, 1279, 1312, 1370, 1381, 1393, 1395, 1446, 1467, 1475, 1531, 1612, 1646, 1677, 1720, 1767, 3031, 3050, 3070, 3073, 3138, 3172, 3173, 3190, 3195, 3506, 3583
Zero-point energy: 121.5 kcal/mol
Entropy at 298.15 K (vibrations below 60 cm^-1 counted as 60): 471.8 J/(mol K)
Rotational constants (GHz): 1.076, 0.565, 0.443

24
NC/C=N/C(=O)Cc1ccncc1
N 3.50 -0.84 0.24
C 2.79 -0.43 -0.95
C 1.67 0.56 -0.76
N 1.35 0.99 0.39
C 0.31 1.94 0.47
O 0.39 3.04 -0.02
C -0.88 1.45 1.27
C -1.51 0.27 0.58
C -2.25 0.44 -0.59
C -2.77 -0.68 -1.22
N -2.62 -1.93 -0.77
C -1.92 -2.08 0.35
C -1.35 -1.03 1.06
H 3.89 -0.03 0.70
H 2.85 -1.25 0.90
H 2.38 -1.31 -1.45
H 3.49 0.01 -1.66
H 1.15 0.89 -1.66
H -1.58 2.28 1.34
H -0.54 1.17 2.26
H -2.41 1.42 -1.00
H -3.34 -0.57 -2.13
H -1.81 -3.10 0.71
H -0.79 -1.22 1.96

## NC/C=N\C(=O)Cc1ccncc1, C9H11N3O

Frequencies (harmonic, cm-1): 38, 55, 77, 82, 110, 159, 196, 256, 280, 303, 380, 386, 461, 479, 518, 560, 673, 678, 716, 755, 799, 831, 842, 874, 887, 892, 958, 977, 984, 1006, 1008, 1078, 1092, 1100, 1127, 1133, 1188, 1226, 1239, 1245, 1277, 1308, 1324, 1370, 1388, 1428, 1446, 1477, 1492, 1530, 1609, 1644, 1666, 1728, 1761, 3025, 3073, 3074, 3125, 3140, 3173, 3175, 3191, 3198, 3512, 3600
Zero-point energy: 122.1 kcal/mol
Entropy at 298.15 K (vibrations below 60 cm^-1 counted as 60): 459.4 J/(mol K)
Rotational constants (GHz): 1.176, 0.698, 0.562

24
NC/C=N\C(=O)Cc1ccncc1
N 0.20 2.13 1.28
C -1.05 1.38 1.27
C -0.88 0.13 2.09
N -1.18 -1.06 1.75
C -1.76 -1.35 0.51
O -2.93 -1.18 0.27
C -0.80 -2.01 -0.47
C 0.29 -1.05 -0.87
C 0.07 -0.09 -1.85
C 1.07 0.82 -2.15
N 2.27 0.83 -1.54
C 2.47 -0.10 -0.61
C 1.53 -1.05 -0.23
H 0.04 3.07 0.97
H 0.87 1.71 0.65
H -1.82 1.98 1.77
H -1.43 1.13 0.28
H -0.42 0.27 3.06
H -0.37 -2.89 0.01
H -1.39 -2.32 -1.33
H -0.88 -0.05 -2.37
H 0.92 1.57 -2.91
H 3.44 -0.08 -0.13
H 1.75 -1.77 0.54

## CC(C)c1nc(O)cs1, C6H9NOS

Frequencies (harmonic, cm-1): 28, 122, 165, 230, 262, 265, 291, 347, 384, 414, 444, 565, 608, 612, 690, 722, 755, 884, 896, 938, 977, 1000, 1111, 1123, 1137, 1169, 1216, 1237, 1342, 1395, 1400, 1417, 1418, 1493, 1498, 1501, 1508, 1526, 1630, 3039, 3041, 3044, 3119, 3121, 3125, 3129, 3279, 3820
Zero-point energy: 90.7 kcal/mol
Entropy at 298.15 K (vibrations below 60 cm^-1 counted as 60): 394.0 J/(mol K)
Rotational constants (GHz): 2.268, 1.021, 0.829

18
CC(C)c1nc(O)cs1
C -2.02 0.72 -0.02
C -1.14 -0.48 -0.37
C -0.88 -0.55 -1.88
C 0.16 -0.40 0.37
N 1.02 0.58 0.24
C 2.10 0.37 1.04
O 3.10 1.29 1.04
C 2.10 -0.76 1.79
S 0.65 -1.62 1.48
H -2.21 0.76 1.05
H -1.52 1.64 -0.32
H -2.97 0.65 -0.54
H -1.64 -1.40 -0.06
H -1.82 -0.62 -2.42
H -0.26 -1.41 -2.13
H -0.36 0.35 -2.20
H 2.83 1.98 0.43
H 2.85 -1.11 2.48